Conformers of CC(C)C/N=C/CCN, calculated (gas phase, atoms numbered as in the SMILES, hydrogens last, from a machine-learned potential, ±0.004 eV)

conformer: shape | energy above the lowest (eV)
1: C1-C2-C4-N5 -60°; C2-C4-N5-C6 -122°; N5-C6-C7-C8 -1°; C6-C7-C8-N9 68°; C7-C8-N9-H24 -71° | 0.000
2: C1-C2-C4-N5 -61°; C2-C4-N5-C6 -117°; N5-C6-C7-C8 2°; C6-C7-C8-N9 -68°; C7-C8-N9-H24 -172° | 0.003
3: C1-C2-C4-N5 -59°; C2-C4-N5-C6 -117°; N5-C6-C7-C8 -100°; C6-C7-C8-N9 66°; C7-C8-N9-H24 63° | 0.059
4: C1-C2-C4-N5 -61°; C2-C4-N5-C6 -118°; N5-C6-C7-C8 4°; C6-C7-C8-N9 -177°; C7-C8-N9-H24 176° | 0.073
5: C1-C2-C4-N5 62°; C2-C4-N5-C6 -179°; N5-C6-C7-C8 -2°; C6-C7-C8-N9 -68°; C7-C8-N9-H24 72° | 0.078